**Geometry (computed, gas phase, Å, at the energy minimum)**

COC[C@@H](N)C[S@](C)=O, C5H13NO2S

Rotational constants (GHz): 2.562, 0.671, 0.566

22
COC[C@@H](N)C[S@](C)=O
H -1.391 1.926 -1.137
C 0.212 3.445 0.218
O -0.796 -3.136 0.032
H 0.519 3.898 1.156
H 1.989 -3.004 0.277
C -0.890 -0.000 -0.333
H 1.034 3.509 -0.501
C 0.339 -0.740 0.174
H -1.489 -1.645 -1.370
H 0.985 -1.010 -0.665
C -0.523 1.429 -0.686
H 0.283 1.426 -1.428
H -0.646 3.994 -0.183
C 1.527 -2.883 1.255
H 0.880 -0.126 0.895
H 2.095 -2.194 1.878
H 1.437 -3.846 1.749
O -0.126 2.104 0.485
H -2.293 -0.285 -1.788
H -1.627 0.040 0.481
S -0.136 -2.251 1.031
N -1.383 -0.651 -1.541

COC[C@@H](N)C[Si](C)(C)C, C7H19NOSi

Rotational constants (GHz): 2.301, 0.460, 0.445

29
COC[C@@H](N)C[Si](C)(C)C
H -1.688 1.477 3.011
O 3.121 -0.747 -0.777
H -1.299 2.723 -0.261
C 0.898 -0.193 -0.132
H -2.563 1.882 -1.168
H 3.928 -2.604 -1.213
H 3.766 -1.500 -2.595
H 1.496 -1.063 -2.011
H -0.710 -1.609 0.051
H -3.137 -1.396 1.538
H 1.630 -2.166 -0.624
C -0.996 0.899 2.396
C 1.773 -1.127 -0.949
H -2.948 2.643 0.373
C -3.328 -0.479 0.979
Si -1.756 0.508 0.736
C -0.572 -0.570 -0.263
H 5.003 -1.197 -1.355
H -0.863 -0.533 -1.320
H 2.074 1.421 -0.495
N 1.083 1.214 -0.481
C 3.994 -1.558 -1.526
H -0.086 1.486 2.268
H -3.770 -0.760 0.021
H 1.203 -0.299 0.913
H 0.744 1.374 -1.423
C -2.179 2.088 -0.167
H -0.745 -0.010 2.945
H -4.074 0.097 1.528